Computed forces (eV/Å, ±0.009) and positions (Å), distorted molecules. Atoms in the order of the SMILES, hydrogens last

C=CO[C@H](/C=C/C1CC1)C(F)(F)F:

Energy above the relaxed shape: 1.556 eV

atom Fx Fy Fz x y z
C1 0.217 3.959 -1.075 -0.780 -2.900 -1.169
C2 -1.411 2.003 2.034 -1.292 -2.842 0.043
O3 0.831 -3.374 -2.025 -1.720 -1.675 0.854
C4 2.869 0.907 1.670 -1.538 -0.467 0.215
C5 -3.487 0.441 -4.488 -0.043 -0.023 0.336
C6 3.490 0.430 4.388 0.524 0.528 -0.743
C7 1.156 -1.539 -0.307 1.925 1.107 -0.666
C8 0.196 -0.881 0.528 2.207 2.497 -0.234
C9 -2.485 1.802 -4.949 2.713 1.335 0.679
C10 -2.423 0.261 2.703 -2.393 0.471 0.981
F11 0.081 0.125 -0.845 -2.426 1.714 0.559
F12 1.714 0.833 0.031 -3.706 -0.014 0.968
F13 -0.267 -0.683 -1.446 -2.036 0.586 2.313
H14 0.314 -1.451 -0.593 -0.646 -3.823 -1.625
H15 -0.387 -2.055 1.405 -0.552 -1.944 -1.806
H16 0.087 -0.403 0.245 -1.588 -3.696 0.610
H17 -0.440 -0.220 -1.419 -1.860 -0.418 -0.786
H18 1.523 -0.364 2.939 0.395 -0.135 1.231
H19 -2.074 0.169 -3.141 0.126 0.657 -1.650
H20 -0.532 0.391 0.804 2.570 0.728 -1.499
H21 -0.103 0.162 0.089 2.938 3.057 -0.795
H22 0.154 0.558 0.358 1.296 2.979 0.068
H23 -1.732 -0.532 3.104 2.188 1.179 1.513
H24 2.711 -0.539 -0.009 3.692 1.084 0.646

CO/C(CCC(=O)O)=N\C[S@](C)=O:

Energy above the relaxed shape: 1.483 eV

atom Fx Fy Fz x y z
C1 2.379 -3.677 -1.899 2.706 -1.265 1.324
O2 1.865 -0.044 0.181 2.117 -0.205 0.659
C3 -1.429 4.815 -3.507 0.835 -0.053 0.827
C4 -2.154 -3.875 1.912 0.097 -0.869 1.711
C5 -1.224 1.008 -0.879 -1.428 -0.821 1.518
C6 4.246 -1.326 3.561 -1.913 -0.928 0.029
O7 -3.452 2.057 -1.797 -2.778 -0.322 -0.436
O8 0.435 0.121 -2.506 -1.080 -1.743 -0.600
N9 -0.672 -2.518 3.126 0.257 0.895 0.108
C10 -1.248 1.344 0.216 0.949 1.591 -0.872
S11 3.509 1.498 -2.315 0.041 1.369 -2.421
C12 -3.430 -1.176 0.709 -1.431 2.124 -2.095
O13 -0.706 -1.717 0.435 -0.154 -0.057 -2.682
H14 -0.032 1.653 1.302 2.413 -2.272 0.791
H15 0.202 0.121 -0.154 2.503 -1.314 2.392
H16 -1.647 0.861 0.921 3.827 -1.316 1.051
H17 0.237 0.030 -1.028 0.281 -0.718 2.809
H18 -0.230 1.441 0.530 0.384 -1.955 1.475
H19 0.138 -0.462 -0.001 -1.833 0.147 1.859
H20 0.484 0.017 0.410 -1.980 -1.618 2.021
H21 -0.009 -0.723 1.150 -0.989 -1.356 -1.538
H22 -0.128 -0.468 -0.302 0.959 2.680 -0.650
H23 1.668 -0.580 -0.650 1.935 1.284 -1.021
H24 -0.150 0.460 -0.385 -1.856 1.593 -1.220
H25 1.080 0.346 1.012 -2.135 1.940 -2.970
H26 0.267 0.795 -0.045 -1.332 3.160 -1.871

C#C/C=C\[C@H](O)C(C)(C)C:

Energy above the relaxed shape: 1.930 eV

atom Fx Fy Fz x y z
C1 -14.366 10.189 -6.555 -1.558 1.000 -3.330
C2 13.184 -10.000 5.842 -0.729 0.404 -2.931
C3 -1.696 0.241 -3.497 0.389 -0.509 -2.491
C4 0.766 0.201 2.959 0.959 -0.432 -1.328
C5 -0.243 -0.387 -1.489 0.616 0.546 -0.191
O6 -0.405 1.191 -1.331 1.870 1.122 0.218
C7 -0.468 0.256 0.497 -0.020 -0.128 1.024
C8 -1.478 0.235 -3.695 -0.388 0.954 2.091
C9 -1.137 -0.953 -0.637 -1.326 -0.809 0.593
C10 -1.068 -1.300 -3.783 0.942 -1.130 1.695
H11 2.734 -1.752 1.113 -2.482 1.620 -3.721
H12 -0.856 1.326 0.959 0.777 -1.285 -3.235
H13 -0.007 0.041 -0.036 1.764 -1.120 -1.091
H14 1.138 -0.378 0.998 -0.143 1.264 -0.665
H15 -0.200 -0.727 1.208 2.158 1.668 -0.558
H16 2.072 1.066 0.936 0.455 1.490 2.328
H17 -0.733 -0.407 1.142 -0.839 0.500 2.920
H18 0.375 -1.019 0.938 -1.055 1.717 1.567
H19 0.467 0.291 -0.956 -1.868 -1.187 1.506
H20 0.500 0.555 1.128 -1.238 -1.655 -0.155
H21 0.627 0.132 0.859 -2.034 -0.167 0.009
H22 0.431 1.483 0.994 1.048 -2.031 0.972
H23 -0.774 -0.556 2.045 0.448 -1.572 2.489
H24 1.139 0.273 0.360 1.855 -0.669 1.938

CC(=O)/C=C/C(=O)OCNC(C)=O:

Energy above the relaxed shape: 1.155 eV

atom Fx Fy Fz x y z
C1 0.014 -0.013 0.014 4.299 -2.487 0.750
C2 -0.015 -0.011 0.000 3.642 -1.318 0.071
O3 0.018 -0.008 0.005 4.275 -0.398 -0.402
C4 -0.058 0.102 -0.063 2.151 -1.350 0.004
C5 0.692 0.386 -0.213 1.467 -0.388 -0.619
C6 9.848 11.509 -7.166 -0.010 -0.443 -0.685
O7 -10.589 -13.190 8.242 -0.618 -1.184 -0.222
O8 -0.187 1.283 -0.885 -0.499 0.573 -1.410
C9 0.371 -0.030 -0.027 -1.938 0.565 -1.540
N10 -0.037 -0.025 0.043 -2.599 0.857 -0.320
C11 -0.010 0.030 0.013 -2.930 2.144 0.020
C12 0.024 0.006 0.016 -3.476 2.316 1.414
O13 -0.011 -0.033 0.021 -2.788 3.074 -0.747
H14 0.002 0.002 0.004 5.377 -2.371 0.733
H15 -0.002 0.005 0.003 4.014 -3.412 0.247
H16 0.001 0.002 -0.014 3.947 -2.561 1.780
H17 0.008 -0.028 0.018 1.620 -2.174 0.464
H18 0.090 -0.029 0.021 1.975 0.442 -1.091
H19 -0.036 -0.012 -0.018 -2.151 1.353 -2.251
H20 -0.062 0.003 -0.018 -2.237 -0.412 -1.906
H21 -0.040 0.053 0.016 -2.642 0.130 0.372
H22 -0.011 -0.006 -0.006 -2.680 2.707 2.047
H23 -0.003 0.001 -0.005 -3.841 1.386 1.843
H24 -0.008 0.002 -0.001 -4.275 3.051 1.387

CS(=O)(=O)c1cc[nH]n1:

Energy above the relaxed shape: 0.965 eV

atom Fx Fy Fz x y z
C1 -2.035 -1.237 -1.012 1.448 1.810 -0.591
S2 6.884 -5.431 -1.868 0.577 1.212 0.859
O3 -1.173 0.363 -0.661 1.647 0.845 1.774
O4 -5.426 4.646 2.015 -0.430 2.014 1.248
C5 0.389 2.909 1.305 -0.184 -0.288 0.259
C6 -4.095 0.922 1.970 -1.506 -0.627 0.379
C7 2.192 2.213 -0.537 -1.608 -1.915 -0.110
N8 -3.292 -4.507 -0.556 -0.320 -2.117 -0.593
N9 3.080 0.216 -0.837 0.515 -1.206 -0.307
H10 -0.417 0.197 -0.104 2.176 1.036 -0.861
H11 0.823 1.522 0.536 1.945 2.671 -0.285
H12 1.079 -0.457 0.938 0.693 2.056 -1.405
H13 2.051 -1.309 -1.157 -2.367 -0.009 0.878
H14 -0.627 -0.914 -0.206 -2.444 -2.519 -0.290
H15 0.567 0.866 0.173 -0.084 -3.028 -0.993

C#Cc1cccc(C(=C)C)c1:

Energy above the relaxed shape: 1.065 eV

atom Fx Fy Fz x y z
C1 -3.364 -15.977 -1.824 0.677 4.314 -0.648
C2 1.788 8.475 0.963 0.403 3.016 -0.796
C3 0.027 0.158 0.021 0.109 1.625 -0.960
C4 -0.026 -0.022 -0.088 -0.267 1.126 -2.208
C5 0.019 0.029 0.039 -0.559 -0.225 -2.346
C6 -0.001 -0.020 -0.020 -0.469 -1.079 -1.255
C7 0.011 0.026 -0.002 -0.077 -0.603 0.001
C8 -0.009 0.033 0.018 0.045 -1.513 1.164
C9 0.007 -0.046 -0.027 0.335 -2.810 1.010
C10 -0.007 0.024 -0.013 -0.146 -0.924 2.534
C11 0.018 -0.046 0.096 0.194 0.759 0.135
H12 1.544 7.346 0.841 0.867 5.222 -0.544
H13 0.001 0.009 -0.006 -0.338 1.797 -3.051
H14 -0.007 0.002 -0.016 -0.867 -0.613 -3.306
H15 -0.001 0.004 0.002 -0.726 -2.122 -1.372
H16 -0.004 0.006 0.018 0.525 -3.242 0.037
H17 -0.001 0.010 -0.008 0.407 -3.466 1.866
H18 0.001 0.000 0.008 0.665 -0.238 2.782
H19 0.008 -0.010 0.000 -1.076 -0.359 2.593
H20 0.001 -0.005 0.008 -0.162 -1.708 3.286
H21 -0.003 0.004 -0.008 0.487 1.167 1.091

FC(F)(F)C1=CCC[C@H]1S:

Energy above the relaxed shape: 1.240 eV

atom Fx Fy Fz x y z
F1 0.773 -0.147 -0.361 -2.207 0.215 1.761
C2 -0.377 -0.020 -1.203 -1.086 -0.566 1.738
F3 0.499 0.187 0.877 -0.398 -0.248 2.809
F4 -0.022 -0.522 0.198 -1.531 -1.809 1.866
C5 -3.010 10.386 9.773 -0.222 -0.429 0.489
C6 2.439 -9.789 -8.895 -0.116 -1.207 -0.398
C7 -1.563 1.050 -0.150 0.792 -0.720 -1.500
C8 1.722 -1.042 0.551 1.316 0.587 -0.898
C9 -0.964 -1.490 0.732 0.341 1.022 0.155
S10 0.603 -0.296 0.029 -0.930 2.137 -0.599
H11 -0.112 0.845 -0.001 -0.447 -2.262 -0.395
H12 0.708 -0.792 0.115 1.549 -1.370 -1.859
H13 -0.043 0.196 -0.207 0.153 -0.532 -2.363
H14 0.423 0.919 -0.694 1.501 1.310 -1.645
H15 -0.789 0.464 -0.689 2.271 0.327 -0.352
H16 -0.226 0.122 -0.282 0.816 1.475 1.030
H17 -0.064 -0.072 0.207 -1.855 2.070 0.352

COCC1=C[C@H](c2ccc(Cl)cc2)C1:

Energy above the relaxed shape: 0.480 eV

atom Fx Fy Fz x y z
C1 0.361 -1.276 -0.498 2.500 2.392 -0.257
O2 -0.589 -0.258 1.015 2.193 2.468 -1.656
C3 -0.030 0.087 -1.345 0.790 2.618 -1.842
C4 -0.223 -0.820 1.499 -0.035 1.439 -1.480
C5 3.149 -2.224 -2.619 -1.139 1.250 -0.694
C6 -1.837 0.348 -0.252 -1.098 -0.277 -0.917
C7 1.149 -0.338 2.386 -1.048 -1.147 0.272
C8 -0.731 0.128 -1.316 -0.224 -0.784 1.398
C9 0.677 0.950 -0.667 -0.135 -1.582 2.531
C10 -0.027 -1.293 1.106 -0.822 -2.760 2.531
Cl11 -0.054 0.238 -0.437 -0.711 -3.785 3.961
C12 -1.394 -1.303 0.505 -1.579 -3.183 1.466
C13 0.752 1.178 -0.503 -1.733 -2.364 0.374
C14 -0.120 0.632 -1.862 0.192 -0.062 -1.716
H15 -0.427 -0.158 0.172 3.596 2.340 -0.214
H16 -0.310 0.658 0.292 2.176 3.272 0.260
H17 0.580 0.850 -0.649 2.027 1.494 0.247
H18 0.032 0.082 -0.063 0.416 3.501 -1.316
H19 0.096 0.283 0.533 0.673 2.749 -2.937
H20 -1.861 1.711 1.530 -1.727 1.885 -0.170
H21 0.506 0.153 0.231 -1.943 -0.617 -1.557
H22 -0.092 -0.243 0.120 0.322 0.159 1.339
H23 -0.137 0.027 0.178 0.529 -1.312 3.336
H24 0.716 0.835 -0.176 -2.172 -4.122 1.561
H25 -0.570 -0.478 -0.546 -2.351 -2.628 -0.445
H26 0.238 -0.021 0.100 1.073 -0.489 -1.259
H27 0.143 0.252 1.267 0.135 -0.377 -2.807